# Reaction enthalpies from bond strengths, calculated (gas phase, 298.15 K, bond dissociation enthalpies in kcal/mol, from a machine-learned potential, ±0.5 kcal/mol)

C=CCC(O)CC=C + hydrogen sulfide (S) → C=CS + C=CCC(C)O; broken C-C in C=CCC(O)CC=C 101.5, S-H in hydrogen sulfide (S) 90.9; formed C-S in C=CS 86.2, C-H in C=CCC(C)O 102.8; ΔH 192.4 - 189.0 = 3.4 kcal/mol

CC(=O)OCC(O)CN + hydrogen sulfide (S) → NCS + CC(=O)OCCO; broken C-C in CC(=O)OCC(O)CN 76.5, S-H in hydrogen sulfide (S) 90.9; formed C-S in NCS 69.1, C-H in CC(=O)OCCO 91.3; ΔH 167.4 - 160.4 = 7.0 kcal/mol